Distorted molecules, calculated positions (Å), relaxed positions (Å), forces (eV/Å, ±0.009) and work on the way back, half of force times distance (eV). Atoms in the order of the SMILES, hydrogens last

**C=C/C=C(\CC(=O)O)C(=O)C(C)=O**

23
positions, relaxed positions, forces, work
C 0.061 -2.307 -3.506 0.023 -2.202 -3.537 2.357 1.365 0.901 0.013
C 0.417 -1.563 -2.480 0.480 -1.559 -2.453 2.206 0.458 2.298 0.101
C -0.486 -1.112 -1.441 -0.415 -1.057 -1.430 7.990 3.307 3.227 0.392
C 0.036 -0.347 -0.290 -0.079 -0.409 -0.299 -5.059 -3.038 -0.665 0.388
C 1.377 -0.053 0.296 1.332 -0.077 0.093 -0.575 1.492 -10.469 1.058
C 1.387 1.497 0.413 1.495 1.375 0.452 16.342 -16.161 -3.890 1.792
O 0.601 2.066 0.768 0.595 2.148 0.668 -20.044 14.548 6.636 0.325
O 2.627 1.766 0.558 2.788 1.727 0.527 5.491 1.541 -1.045 0.428
C -1.194 -0.027 0.676 -1.207 0.003 0.587 7.024 -0.048 1.149 -0.098
O -2.275 0.053 0.344 -2.361 0.041 0.210 -7.749 0.155 -3.408 0.561
C -0.981 0.228 2.134 -0.927 0.287 2.066 4.611 -0.612 0.821 0.079
C -1.798 1.422 2.759 -1.805 1.300 2.725 -3.268 -14.533 2.711 0.852
O -0.010 -0.480 2.593 -0.072 -0.357 2.637 -3.733 2.548 0.123 0.275
H 0.651 -2.463 -4.328 0.695 -2.573 -4.295 1.558 -0.881 -1.554 0.057
H -0.907 -2.339 -3.603 -1.036 -2.368 -3.680 -5.221 -0.982 -0.949 0.388
H 1.486 -1.371 -2.242 1.545 -1.414 -2.340 -0.725 -0.032 -0.610 0.009
H -1.426 -1.338 -1.552 -1.474 -1.228 -1.592 -5.221 -0.692 -0.102 0.089
H 1.619 -0.680 1.017 1.638 -0.647 0.971 1.315 -2.039 3.662 -0.105
H 2.061 -0.356 -0.761 2.037 -0.306 -0.702 -1.084 0.978 3.343 0.136
H 2.827 2.703 0.639 2.806 2.655 0.792 -0.255 0.248 0.255 0.016
H -1.617 1.370 3.749 -1.585 1.340 3.787 0.656 0.321 3.292 0.068
H -2.877 1.053 2.614 -2.849 1.048 2.551 1.376 0.794 0.130 0.013
H -1.685 2.208 2.376 -1.622 2.270 2.262 2.010 11.264 -5.853 0.746

Sum of the work: 7.584 eV. Energy above the relaxed shape: 7.259 eV

**CS[C@H]1C[C@H]1/C=C/Oc1ccccc1**

28
positions, relaxed positions, forces, work
C -3.588 -2.268 0.823 -3.562 -2.243 0.841 1.378 0.942 0.740 0.036
S -3.828 -0.763 1.807 -3.845 -0.769 1.841 -0.339 -0.547 0.788 0.018
C -3.709 0.455 0.575 -3.686 0.463 0.580 1.242 0.223 0.548 0.017
C -3.080 1.773 0.926 -3.077 1.780 0.964 -0.157 0.679 2.369 0.047
C -2.357 0.853 0.047 -2.325 0.861 0.035 1.104 0.033 -2.199 0.031
C -1.115 0.173 0.485 -1.094 0.199 0.494 -0.035 0.065 0.908 0.005
C -0.069 -0.004 -0.309 -0.056 -0.011 -0.311 0.929 -0.409 -0.557 0.008
O 1.074 -0.704 0.103 1.038 -0.721 0.117 -2.694 -0.124 0.573 0.054
C 2.263 -0.285 -0.310 2.267 -0.281 -0.301 0.525 0.969 -0.460 0.001
C 3.264 -1.238 -0.255 3.301 -1.211 -0.261 2.233 1.519 -0.844 0.064
C 4.561 -0.810 -0.648 4.579 -0.829 -0.640 -0.506 -1.418 0.619 0.011
C 4.826 0.485 -1.059 4.829 0.475 -1.065 1.183 -0.214 -0.381 0.004
C 3.805 1.391 -1.116 3.791 1.393 -1.096 -1.724 0.457 0.346 0.016
C 2.490 1.045 -0.729 2.503 1.027 -0.710 1.990 -1.605 -0.032 0.027
H -3.630 -3.099 1.505 -3.613 -3.098 1.510 -0.087 -0.293 0.177 0.000
H -4.334 -2.326 0.089 -4.330 -2.343 0.077 -0.968 -0.253 -0.991 0.006
H -2.591 -2.205 0.377 -2.578 -2.202 0.379 -0.222 -0.202 -0.052 -0.002
H -4.469 0.497 -0.124 -4.502 0.495 -0.130 -1.521 -0.017 -1.219 0.029
H -3.524 2.686 0.560 -3.514 2.679 0.560 0.022 -0.090 -0.237 0.000
H -2.724 1.870 1.981 -2.695 1.862 1.971 -0.265 -0.158 -1.038 0.002
H -2.357 1.182 -1.030 -2.332 1.140 -1.012 0.060 -0.594 1.133 0.023
H -1.041 -0.156 1.535 -1.044 -0.138 1.522 -0.110 0.189 -0.643 0.006
H -0.040 0.279 -1.365 -0.026 0.306 -1.347 -0.047 0.038 0.316 0.003
H 3.136 -2.238 0.089 3.087 -2.218 0.068 -0.441 -0.385 0.134 0.006
H 5.352 -1.565 -0.594 5.381 -1.552 -0.608 -0.161 0.438 -0.093 0.001
H 5.838 0.799 -1.359 5.826 0.768 -1.361 -0.605 -0.345 0.230 0.009
H 3.993 2.399 -1.432 3.976 2.410 -1.414 0.075 0.298 -0.091 0.000
H 1.715 1.750 -0.701 1.704 1.753 -0.707 -0.863 0.804 -0.045 0.006

Sum of the work: 0.428 eV. Energy above the relaxed shape: 0.428 eV